# Vibrations (calculated, gas phase, harmonic)

## CC(=O)NC[C@H](C(=O)NCCO)C(C)(C)C, C11H22N2O3

Frequencies (harmonic, cm-1): 33, 45, 54, 62, 66, 89, 118, 137, 157, 179, 192, 203, 232, 269, 271, 281, 293, 316, 326, 335, 362, 403, 408, 472, 482, 500, 523, 542, 566, 582, 607, 682, 716, 756, 816, 829, 840, 905, 924, 949, 954, 965, 967, 1002, 1024, 1045, 1061, 1069, 1080, 1094, 1118, 1124, 1159, 1207, 1236, 1250, 1269, 1279, 1284, 1303, 1329, 1362, 1384, 1388, 1392, 1402, 1408, 1410, 1429, 1434, 1439, 1474, 1475, 1486, 1488, 1491, 1494, 1496, 1508, 1514, 1516, 1518, 1526, 1559, 1718, 1731, 3010, 3024, 3026, 3026, 3037, 3053, 3068, 3084, 3092, 3098, 3102, 3103, 3110, 3113, 3124, 3138, 3139, 3150, 3176, 3582, 3642, 3716
Zero-point energy: 210.1 kcal/mol
Entropy at 298.15 K (vibrations below 60 cm^-1 counted as 60): 580.4 J/(mol K)
Rotational constants (GHz): 0.679, 0.409, 0.306

## C[C@H](N=O)c1ccc(Cl)cc1, C8H8ClNO

Frequencies (harmonic, cm-1): 28, 54, 89, 163, 201, 214, 280, 321, 367, 408, 416, 469, 518, 545, 641, 695, 732, 813, 833, 841, 864, 963, 982, 1004, 1036, 1086, 1108, 1121, 1141, 1199, 1222, 1299, 1311, 1324, 1368, 1408, 1442, 1495, 1504, 1531, 1591, 1621, 1647, 3050, 3067, 3134, 3138, 3184, 3195, 3214, 3215
Zero-point energy: 90.2 kcal/mol
Entropy at 298.15 K (vibrations below 60 cm^-1 counted as 60): 425.5 J/(mol K)
Rotational constants (GHz): 2.661, 0.428, 0.418

## OCc1cc(-c2ccc(F)cc2)no1, C10H8FNO2

Frequencies (harmonic, cm-1): 18, 41, 74, 103, 140, 216, 266, 287, 332, 368, 403, 418, 438, 490, 527, 596, 642, 663, 692, 738, 759, 815, 830, 835, 861, 936, 960, 966, 987, 989, 1022, 1034, 1069, 1087, 1118, 1178, 1197, 1202, 1269, 1312, 1322, 1329, 1377, 1419, 1419, 1470, 1503, 1507, 1573, 1638, 1660, 1664, 3038, 3134, 3197, 3208, 3220, 3221, 3279, 3836
Zero-point energy: 102.8 kcal/mol
Entropy at 298.15 K (vibrations below 60 cm^-1 counted as 60): 452.0 J/(mol K)
Rotational constants (GHz): 2.820, 0.273, 0.255

## FCC[C@H](S)Br, C3H6BrFS

Frequencies (harmonic, cm-1): 55, 122, 191, 211, 248, 311, 348, 499, 558, 781, 860, 876, 954, 1066, 1114, 1125, 1202, 1222, 1271, 1322, 1396, 1427, 1467, 1521, 2711, 3045, 3074, 3098, 3133, 3148
Zero-point energy: 54.8 kcal/mol
Entropy at 298.15 K (vibrations below 60 cm^-1 counted as 60): 372.6 J/(mol K)
Rotational constants (GHz): 1.842, 1.344, 0.854

## FC(F)(F)[C@H](c1ccccc1)c1ccncc1, C13H10F3N

Frequencies (harmonic, cm-1): 17, 35, 60, 79, 95, 138, 220, 238, 282, 288, 311, 332, 381, 409, 487, 511, 536, 548, 625, 638, 646, 676, 709, 719, 752, 772, 805, 859, 863, 885, 894, 911, 944, 982, 990, 1005, 1009, 1011, 1020, 1051, 1098, 1103, 1119, 1146, 1175, 1199, 1204, 1212, 1222, 1249, 1268, 1290, 1298, 1339, 1363, 1372, 1394, 1449, 1490, 1533, 1535, 1608, 1635, 1647, 1654, 3064, 3173, 3176, 3177, 3183, 3190, 3191, 3201, 3210, 3226
Zero-point energy: 127.4 kcal/mol
Entropy at 298.15 K (vibrations below 60 cm^-1 counted as 60): 491.6 J/(mol K)
Rotational constants (GHz): 0.643, 0.398, 0.295

## c1cc(O[C@H]2CCSS2)c2onnc2c1, C9H8N2O2S2

Frequencies (harmonic, cm-1): 17, 27, 63, 84, 141, 179, 218, 284, 298, 313, 384, 448, 465, 494, 514, 558, 570, 586, 610, 626, 663, 681, 710, 741, 748, 804, 861, 877, 910, 923, 957, 978, 982, 1035, 1062, 1070, 1097, 1168, 1188, 1195, 1269, 1275, 1285, 1296, 1301, 1345, 1362, 1372, 1455, 1475, 1493, 1502, 1538, 1648, 1659, 3064, 3083, 3091, 3124, 3144, 3200, 3213, 3230
Zero-point energy: 102.9 kcal/mol
Entropy at 298.15 K (vibrations below 60 cm^-1 counted as 60): 471.6 J/(mol K)
Rotational constants (GHz): 1.009, 0.344, 0.304